Bond lengths and angles (computed, isolated molecules, atoms numbered as in the SMILES, hydrogens last)

**C=CO[C@H](/C=C\B(O)O)N(C)C**

| bond | length (Å) |
| --- | --- |
| C1=C2 | 1.334 |
| C2-O3 | 1.356 |
| O3-C4 | 1.432 |
| C4-C5 | 1.512 |
| C5=C6 | 1.340 |
| C6-B7 | 1.571 |
| B7-O8 | 1.355 |
| B7-O9 | 1.366 |
| C4-N10 | 1.442 |
| N10-C11 | 1.461 |
| N10-C12 | 1.461 |

| angle | value (degrees) |
| --- | --- |
| C1-C2-O3 | 128.0 |
| C2-O3-C4 | 116.7 |
| O3-C4-C5 | 109.8 |
| O3-C4-N10 | 108.7 |
| C5-C4-N10 | 113.1 |
| C4-C5-C6 | 125.4 |
| C5-C6-B7 | 127.3 |
| C6-B7-O8 | 123.9 |
| C6-B7-O9 | 116.5 |
| O8-B7-O9 | 119.6 |
| C4-N10-C11 | 113.6 |
| C4-N10-C12 | 111.7 |
| C11-N10-C12 | 110.9 |

**C=CO[C@H](/C=C/B(O)O)OC**

| bond | length (Å) |
| --- | --- |
| C1=C2 | 1.333 |
| C2-O3 | 1.357 |
| O3-C4 | 1.421 |
| C4-C5 | 1.498 |
| C5=C6 | 1.335 |
| C6-B7 | 1.557 |
| B7-O8 | 1.368 |
| B7-O9 | 1.361 |
| C4-O10 | 1.384 |
| O10-C11 | 1.418 |

| angle | value (degrees) |
| --- | --- |
| C1-C2-O3 | 128.2 |
| C2-O3-C4 | 117.7 |
| O3-C4-C5 | 113.1 |
| O3-C4-O10 | 108.1 |
| C5-C4-O10 | 107.5 |
| C4-C5-C6 | 124.9 |
| C5-C6-B7 | 121.8 |
| C6-B7-O8 | 122.9 |
| C6-B7-O9 | 119.2 |
| O8-B7-O9 | 117.9 |
| C4-O10-C11 | 112.9 |

**C=CO[C@H](/C=C\B(O)O)OC**

| bond | length (Å) |
| --- | --- |
| C1=C2 | 1.328 |
| C2-O3 | 1.368 |
| O3-C4 | 1.404 |
| C4-C5 | 1.506 |
| C5=C6 | 1.340 |
| C6-B7 | 1.571 |
| B7-O8 | 1.358 |
| B7-O9 | 1.364 |
| C4-O10 | 1.415 |
| O10-C11 | 1.427 |

| angle | value (degrees) |
| --- | --- |
| C1-C2-O3 | 121.4 |
| C2-O3-C4 | 114.4 |
| O3-C4-C5 | 106.7 |
| O3-C4-O10 | 111.2 |
| C5-C4-O10 | 114.1 |
| C4-C5-C6 | 124.2 |
| C5-C6-B7 | 127.7 |
| C6-B7-O8 | 125.1 |
| C6-B7-O9 | 116.1 |
| O8-B7-O9 | 118.9 |
| C4-O10-C11 | 114.2 |

**C=CO[C@H](/C=C/B(O)O)c1ccc(Cl)cc1**

| bond | length (Å) |
| --- | --- |
| C1=C2 | 1.332 |
| C2-O3 | 1.359 |
| O3-C4 | 1.421 |
| C4-C5 | 1.505 |
| C5=C6 | 1.337 |
| C6-B7 | 1.559 |
| B7-O8 | 1.366 |
| B7-O9 | 1.360 |
| C4-C10 | 1.511 |
| C10:C11 | 1.393 |
| C11:C12 | 1.388 |
| C12:C13 | 1.389 |
| C13-Cl14 | 1.731 |
| C13:C15 | 1.387 |
| C15:C16 | 1.391 |
| C16:C10 | 1.392 |

| angle | value (degrees) |
| --- | --- |
| C1-C2-O3 | 128.5 |
| C2-O3-C4 | 117.2 |
| O3-C4-C5 | 111.1 |
| O3-C4-C10 | 107.5 |
| C5-C4-C10 | 109.6 |
| C4-C5-C6 | 124.9 |
| C5-C6-B7 | 124.6 |
| C6-B7-O8 | 124.4 |
| C6-B7-O9 | 117.6 |
| O8-B7-O9 | 118.0 |
| C4-C10-C11 | 119.1 |
| C4-C10-C16 | 121.5 |
| C11-C10-C16 | 119.3 |
| C10-C11-C12 | 120.8 |

**C=CO[C@H](/C=C/B(O)O)c1ccc(F)cc1**

| bond | length (Å) |
| --- | --- |
| C1=C2 | 1.333 |
| C2-O3 | 1.358 |
| O3-C4 | 1.426 |
| C4-C5 | 1.504 |
| C5=C6 | 1.337 |
| C6-B7 | 1.558 |
| B7-O8 | 1.368 |
| B7-O9 | 1.361 |
| C4-C10 | 1.507 |
| C10:C11 | 1.391 |
| C11:C12 | 1.391 |
| C12:C13 | 1.382 |
| C13-F14 | 1.343 |
| C13:C15 | 1.384 |
| C15:C16 | 1.389 |
| C16:C10 | 1.393 |

| angle | value (degrees) |
| --- | --- |
| C1-C2-O3 | 128.3 |
| C2-O3-C4 | 117.0 |
| O3-C4-C5 | 105.3 |
| O3-C4-C10 | 112.3 |
| C5-C4-C10 | 113.9 |
| C4-C5-C6 | 126.0 |
| C5-C6-B7 | 121.8 |
| C6-B7-O8 | 122.9 |
| C6-B7-O9 | 119.3 |
| O8-B7-O9 | 117.8 |
| C4-C10-C11 | 120.1 |
| C4-C10-C16 | 120.5 |
| C11-C10-C16 | 119.3 |
| C10-C11-C12 | 120.9 |

**C=CO[C@H](/C=C\B(O)O)c1ccc(F)cc1**

| bond | length (Å) |
| --- | --- |
| C1=C2 | 1.333 |
| C2-O3 | 1.358 |
| O3-C4 | 1.427 |
| C4-C5 | 1.500 |
| C5=C6 | 1.340 |
| C6-B7 | 1.558 |
| B7-O8 | 1.365 |
| B7-O9 | 1.368 |
| C4-C10 | 1.515 |
| C10:C11 | 1.393 |
| C11:C12 | 1.390 |
| C12:C13 | 1.383 |
| C13-F14 | 1.344 |
| C13:C15 | 1.383 |
| C15:C16 | 1.390 |
| C16:C10 | 1.392 |

| angle | value (degrees) |
| --- | --- |
| C1-C2-O3 | 128.2 |
| C2-O3-C4 | 116.6 |
| O3-C4-C5 | 105.1 |
| O3-C4-C10 | 111.8 |
| C5-C4-C10 | 109.8 |
| C4-C5-C6 | 126.7 |
| C5-C6-B7 | 128.2 |
| C6-B7-O8 | 121.7 |
| C6-B7-O9 | 121.5 |
| O8-B7-O9 | 116.8 |
| C4-C10-C11 | 119.8 |
| C4-C10-C16 | 120.7 |
| C11-C10-C16 | 119.5 |
| C10-C11-C12 | 120.7 |